**Heats of reaction (computed, isolated molecules, 298.15 K, ±0.6 kcal/mol)**

reaction: type | reaction enthalpy (kcal/mol) | Gibbs energy of reaction (kcal/mol) | log10 K
Oc1cnncc1F + nitric acid (O[N+](=O)[O-]) → O=[N+]([O-])c1nncc(O)c1F + water (O): nitration of the aromatic ring with nitric acid | -19.8 | -18.7 | 13.7
Oc1cnncc1F + nitric acid (O[N+](=O)[O-]) → O=[N+]([O-])c1nncc(F)c1O + water (O): nitration of the aromatic ring with nitric acid | -26.4 | -24.6 | 18.1
Oc1cnncc1F + chlorine (ClCl) → Oc1c(F)cnnc1Cl + hydrogen chloride (Cl): chlorination of the aromatic ring | -28.8 | -28.1 | 20.6
Oc1cnncc1F + chlorine (ClCl) → Oc1cnnc(Cl)c1F + hydrogen chloride (Cl): chlorination of the aromatic ring | -27.1 | -26.6 | 19.5